**Conformers of CS[C@H]([C@H]1[C@H](S)CS[C@H](Cl)[C@]1(N)NO)[C@@H](O)F, calculated (isolated molecules, atoms numbered as in the SMILES, hydrogens last, machine-learned potential, ±0.4 kJ/mol)**

conformer: shape, energy above the lowest (kJ/mol)
1: C1-S2-C3-C4 -76°; S2-C3-C4-C5 146°; C4-C5-S6-H24 -173°; C9-C11-N12-H28 173°; C9-C11-N13-O14 51°; C3 on C4 equatorial; S6 on C5 equatorial; Cl10 on C9 axial; N12 on C11 axial; N13 on C11 equatorial, 0.0
2: C1-S2-C3-C4 57°; S2-C3-C4-C5 54°; C4-C5-S6-H24 81°; C9-C11-N12-H28 -179°; C9-C11-N13-O14 169°, 7.1
3: C1-S2-C3-C4 -117°; S2-C3-C4-C5 56°; C4-C5-S6-H24 70°; C9-C11-N12-H28 -179°; C9-C11-N13-O14 170°, 8.8
4: C1-S2-C3-C4 -78°; S2-C3-C4-C5 160°; C4-C5-S6-H24 88°; C9-C11-N12-H28 -63°; C9-C11-N13-O14 -68°; C3 on C4 equatorial; S6 on C5 equatorial; Cl10 on C9 axial; N12 on C11 axial; N13 on C11 equatorial; hydrogen bond O16-H···N12 1.74 Å, 11.4
5: C1-S2-C3-C4 -150°; S2-C3-C4-C5 -57°; C4-C5-S6-H24 180°; C9-C11-N12-H28 -170°; C9-C11-N13-O14 168°, 16.5